Bonds broken and formed (computed, isolated molecules, 298.15 K, bond dissociation enthalpies in kJ/mol, machine-learned potential, ±2 kJ/mol)

C=Cc1ccc(C#CC)o1 + methane, C -> ethane, CC + C#Cc1ccc(C=C)o1: ΔH 32.8 kJ/mol
  broken: C-C in C=Cc1ccc(C#CC)o1 483.8, C-H in methane, C 438.0
  formed: C-C in ethane, CC 376.5, C-H in C#Cc1ccc(C=C)o1 512.5